Geometry and vibrations, computed (gas phase, Å, at the energy minimum)

CC[C@H]1Cc2nc[nH]c2C[C@](Cl)(OC(F)(F)F)N1, C10H13ClF3N3O

Harmonic vibrations (cm^-1): 39, 48, 58, 70, 112, 130, 156, 178, 212, 226, 234, 244, 261, 320, 329, 350, 371, 396, 420, 461, 490, 504, 520, 559, 574, 631, 661, 685, 705, 718, 743, 770, 782, 796, 820, 868, 903, 932, 957, 960, 979, 1004, 1032, 1072, 1083, 1112, 1147, 1151, 1186, 1213, 1216, 1236, 1249, 1258, 1265, 1278, 1307, 1313, 1326, 1346, 1387, 1398, 1407, 1416, 1427, 1470, 1475, 1488, 1490, 1501, 1510, 1528, 1542, 1649, 2998, 3030, 3038, 3040, 3064, 3082, 3101, 3111, 3119, 3123, 3264, 3573, 3671
Zero-point energy: 6.501 eV
Entropy at 298.15 K (vibrations below 60 cm^-1 counted as 60): 539.5 J/(mol K)
Rotational constants (GHz): 0.490, 0.325, 0.274

31
C10H13ClF3N3O
C 1.31 0.03 3.17
C 1.74 0.69 1.87
C 0.78 0.49 0.70
C 1.23 1.34 -0.49
C 0.26 1.35 -1.62
N -0.17 2.51 -2.22
C -1.04 2.14 -3.12
N -1.20 0.79 -3.14
C -0.36 0.27 -2.17
C -0.25 -1.19 -1.88
C -0.31 -1.49 -0.39
Cl -0.22 -3.27 -0.21
O -1.63 -1.03 -0.01
C -2.21 -1.37 1.16
F -3.06 -0.40 1.48
F -2.90 -2.50 1.07
F -1.34 -1.51 2.16
N 0.76 -0.95 0.37
H 1.29 -1.06 3.11
H 2.00 0.29 3.97
H 0.31 0.36 3.46
H 1.83 1.76 2.03
H 2.73 0.33 1.57
H -0.22 0.82 1.00
H 1.36 2.37 -0.15
H 2.21 0.98 -0.81
H -1.58 2.79 -3.79
H -1.82 0.27 -3.72
H -1.05 -1.74 -2.36
H 0.70 -1.59 -2.23
H 0.87 -1.49 1.21

N#C/C=N/C(=O)CO, C4H4N2O2

Harmonic vibrations (cm^-1): 67, 99, 114, 154, 250, 292, 341, 390, 432, 564, 585, 722, 896, 965, 1014, 1046, 1123, 1188, 1256, 1320, 1377, 1462, 1491, 1668, 1774, 2285, 3022, 3062, 3109, 3766
Zero-point energy: 2.221 eV
Entropy at 298.15 K (vibrations below 60 cm^-1 counted as 60): 377.2 J/(mol K)
Rotational constants (GHz): 8.542, 0.869, 0.807

12
C4H4N2O2
N -2.71 3.14 0.73
C -1.82 2.44 0.49
C -0.68 1.62 0.16
N -0.64 0.41 0.52
C 0.55 -0.29 0.18
O 1.65 0.18 0.32
C 0.32 -1.69 -0.30
O 1.51 -2.30 -0.70
H 0.12 2.11 -0.40
H -0.39 -1.67 -1.13
H -0.16 -2.24 0.52
H 2.23 -1.72 -0.41

C=C[C@H]1C[C@@H](CO)C(=O)O1, C7H10O3

Harmonic vibrations (cm^-1): 57, 108, 116, 154, 206, 240, 315, 331, 414, 488, 557, 577, 607, 634, 686, 737, 798, 900, 941, 959, 1012, 1017, 1030, 1046, 1088, 1115, 1126, 1152, 1195, 1214, 1234, 1269, 1317, 1329, 1358, 1366, 1396, 1397, 1457, 1458, 1500, 1519, 1700, 1825, 2999, 3025, 3046, 3056, 3098, 3130, 3156, 3168, 3259, 3758
Zero-point energy: 4.503 eV
Entropy at 298.15 K (vibrations below 60 cm^-1 counted as 60): 401.4 J/(mol K)
Rotational constants (GHz): 3.009, 0.829, 0.710

20
C7H10O3
C 1.30 -1.68 2.44
C 1.14 -0.38 2.19
C 0.07 0.20 1.33
C 0.57 0.87 0.05
C -0.63 0.73 -0.87
C -0.34 0.65 -2.36
O -1.52 0.54 -3.12
C -1.26 -0.56 -0.37
O -2.02 -1.28 -0.96
O -0.83 -0.83 0.88
H 2.11 -2.02 3.07
H 0.61 -2.41 2.04
H 1.83 0.35 2.61
H -0.52 0.92 1.91
H 1.42 0.30 -0.34
H 0.89 1.90 0.21
H -1.35 1.53 -0.70
H 0.34 -0.19 -2.55
H 0.16 1.57 -2.69
H -1.99 -0.23 -2.78

C=C(C)CN(C)/C=C\C1CC1, C10H17N

Harmonic vibrations (cm^-1): 37, 40, 66, 82, 148, 162, 193, 210, 216, 289, 319, 347, 398, 414, 434, 541, 555, 687, 710, 745, 778, 834, 840, 849, 904, 920, 931, 941, 970, 974, 1000, 1042, 1051, 1056, 1072, 1075, 1146, 1152, 1166, 1186, 1206, 1220, 1251, 1283, 1321, 1335, 1347, 1388, 1411, 1447, 1452, 1472, 1474, 1480, 1494, 1503, 1504, 1512, 1514, 1700, 1708, 2956, 2959, 3028, 3088, 3089, 3093, 3119, 3128, 3136, 3140, 3140, 3146, 3168, 3175, 3227, 3229, 3241
Zero-point energy: 6.792 eV
Entropy at 298.15 K (vibrations below 60 cm^-1 counted as 60): 465.7 J/(mol K)
Rotational constants (GHz): 1.632, 0.672, 0.540

28
C10H17N
C 0.34 -2.14 -2.65
C 0.47 -1.13 -1.79
C 1.47 -0.03 -1.98
C -0.40 -1.04 -0.56
N -1.15 0.21 -0.51
C -2.18 0.26 -1.53
C -1.65 0.53 0.77
C -0.88 0.84 1.83
C 0.58 0.98 1.78
C 1.45 0.17 2.73
C 1.30 1.65 2.92
H 0.98 -2.23 -3.52
H -0.40 -2.92 -2.49
H 2.16 0.00 -1.13
H 0.98 0.94 -2.02
H 2.05 -0.18 -2.88
H 0.24 -1.08 0.32
H -1.08 -1.90 -0.53
H -2.94 -0.51 -1.39
H -1.73 0.12 -2.51
H -2.67 1.24 -1.51
H -2.73 0.51 0.89
H -1.37 1.01 2.78
H 0.99 1.14 0.79
H 0.94 -0.48 3.42
H 2.39 -0.20 2.35
H 0.69 1.99 3.75
H 2.14 2.28 2.69

O=C(Nc1cnccn1)c1cncc(OC[C@H]2CO2)c1, C13H12N4O3

Harmonic vibrations (cm^-1): 20, 32, 42, 53, 60, 74, 90, 163, 174, 203, 213, 247, 267, 311, 349, 358, 414, 424, 433, 481, 530, 545, 554, 581, 616, 624, 650, 685, 713, 770, 772, 795, 831, 862, 872, 880, 910, 935, 940, 962, 964, 974, 984, 1016, 1027, 1036, 1075, 1083, 1102, 1140, 1157, 1164, 1178, 1186, 1193, 1209, 1239, 1274, 1285, 1288, 1308, 1323, 1332, 1357, 1385, 1450, 1458, 1467, 1475, 1492, 1504, 1536, 1560, 1591, 1620, 1628, 1641, 1747, 3045, 3112, 3116, 3149, 3170, 3182, 3184, 3202, 3214, 3227, 3249, 3612
Zero-point energy: 6.655 eV
Entropy at 298.15 K (vibrations below 60 cm^-1 counted as 60): 559.6 J/(mol K)
Rotational constants (GHz): 0.662, 0.158, 0.133

32
C13H12N4O3
O -1.13 -0.89 -0.84
C 0.08 -0.74 -0.89
N 0.96 -1.77 -1.12
C 0.67 -3.12 -1.35
C -0.63 -3.64 -1.48
N -0.81 -4.94 -1.72
C 0.28 -5.70 -1.82
C 1.55 -5.17 -1.68
N 1.75 -3.88 -1.45
C 0.72 0.59 -0.70
C 1.95 0.94 -1.25
N 2.51 2.14 -1.09
C 1.84 3.03 -0.36
C 0.59 2.78 0.22
O 0.05 3.82 0.91
C -1.27 3.70 1.41
C -1.34 2.96 2.71
C -2.62 2.41 3.17
O -1.61 1.55 2.65
C 0.01 1.54 0.04
H 1.94 -1.59 -1.03
H -1.49 -3.01 -1.40
H 0.13 -6.76 -2.01
H 2.43 -5.80 -1.76
H 2.50 0.25 -1.87
H 2.29 4.01 -0.23
H -1.93 3.23 0.67
H -1.60 4.72 1.57
H -0.60 3.24 3.45
H -2.81 2.32 4.23
H -3.49 2.51 2.53
H -0.93 1.26 0.48

CC(=O)CN[N+](=O)[O-], C3H6N2O3

Harmonic vibrations (cm^-1): 52, 75, 95, 121, 263, 332, 387, 456, 552, 588, 667, 742, 792, 828, 872, 970, 1002, 1099, 1154, 1212, 1288, 1374, 1377, 1403, 1454, 1465, 1474, 1486, 1673, 1791, 3045, 3072, 3115, 3142, 3170, 3570
Zero-point energy: 2.862 eV
Entropy at 298.15 K (vibrations below 60 cm^-1 counted as 60): 380.1 J/(mol K)
Rotational constants (GHz): 4.320, 1.331, 1.303

14
C3H6N2O3
C 0.26 -2.10 0.20
C 0.38 -0.72 -0.35
O 1.37 -0.30 -0.91
C -0.83 0.19 -0.19
N -0.55 1.58 -0.44
N 0.36 2.15 0.46
O 0.94 3.14 0.06
O 0.45 1.63 1.55
H -0.68 -2.56 -0.10
H 0.25 -2.04 1.29
H 1.10 -2.71 -0.12
H -1.60 -0.12 -0.91
H -1.26 0.08 0.81
H -0.20 1.79 -1.36